Exchange of bromine for amino with N by substituent, calculated (gas phase, 298.15 K, ±0.03 eV)

{"substituent": "isopropyl", "molecule": "CC(C)C(Br)CCC(=O)O", "product": "CC(C)C(N)CCC(=O)O + Br", "reaction_enthalpy_ev": 0.298}
{"substituent": "H", "molecule": "O=C(O)CCCBr", "product": "NCCCC(=O)O + Br", "reaction_enthalpy_ev": 0.247}
{"substituent": "methyl", "molecule": "CC(Br)CCC(=O)O", "product": "CC(N)CCC(=O)O + Br", "reaction_enthalpy_ev": 0.266}
{"substituent": "formyl", "molecule": "O=CC(Br)CCC(=O)O", "product": "NC(C=O)CCC(=O)O + Br", "reaction_enthalpy_ev": 0.121}
{"substituent": "4-(trifluoromethyl)phenyl", "molecule": "O=C(O)CCC(Br)c1ccc(C(F)(F)F)cc1", "product": "NC(CCC(=O)O)c1ccc(C(F)(F)F)cc1 + Br", "reaction_enthalpy_ev": 0.167}
{"substituent": "methylsulfonyl", "molecule": "CS(=O)(=O)C(Br)CCC(=O)O", "product": "CS(=O)(=O)C(N)CCC(=O)O + Br", "reaction_enthalpy_ev": -0.077}
{"substituent": "trimethylsilyl", "molecule": "C[Si](C)(C)C(Br)CCC(=O)O", "product": "C[Si](C)(C)C(N)CCC(=O)O + Br", "reaction_enthalpy_ev": 0.435}